# Geometry (calculated, isolated molecules, Å, at the energy minimum)

20
C6H11NO2
N 0.661 -2.404 1.110
H 0.867 1.863 -1.472
O 0.676 -1.291 -1.507
C 0.282 -0.656 -0.553
H 1.081 -2.852 0.304
H -1.610 0.206 -0.866
C 0.633 -0.974 0.891
H -0.790 2.440 -1.649
H 1.610 -0.484 1.045
C -0.413 -0.189 1.677
H -1.335 -0.772 1.702
H 0.144 0.144 -2.957
H -0.110 0.016 2.702
H -1.506 1.627 1.093
C -0.601 1.081 0.837
C -0.164 1.550 -1.678
C -0.610 0.569 -0.605
H 1.221 -2.640 1.917
O -0.282 1.008 -2.975
H 0.246 1.756 0.984

Structure: N[C@@H]1CC[C@@H](CO)C1=O

20
C8H9BrOS
H 2.895 1.848 1.779
S -2.181 -0.645 -1.417
C 0.608 -0.175 0.324
H -0.718 0.227 3.403
H 1.315 1.609 3.679
C -0.287 -0.313 1.379
Br -1.442 -0.854 -4.466
C -1.666 0.247 -2.866
H -0.858 -2.263 -0.315
H -0.709 0.730 -2.704
C 2.004 1.246 1.673
C -0.657 -1.576 -1.137
C 1.752 0.609 0.469
H -0.432 -2.139 -2.039
C -0.019 0.334 2.585
H -1.190 -0.894 1.281
H 2.428 0.697 -0.369
H -2.433 0.976 -3.100
C 1.119 1.111 2.741
O 0.472 -0.777 -0.900

Structure: BrCSCOc1ccccc1

17
C5H8O4
H -1.490 0.458 2.603
H -1.183 -1.933 -0.596
O -0.155 2.579 1.705
C 0.584 -0.792 -0.403
C 1.259 -1.406 -1.584
C -0.651 -1.160 -0.060
H 0.666 -2.249 -1.954
C -0.842 1.667 0.989
O -1.416 -0.686 0.958
O -1.373 1.900 -0.058
C -0.858 0.342 1.724
O 1.489 -0.456 -2.618
H 1.118 -0.001 0.107
H -0.206 3.409 1.214
H 0.152 0.102 2.059
H 0.663 0.010 -2.764
H 2.245 -1.784 -1.321

Structure: O=C(O)CO/C=C/CO

28
C9H12BNO5
H 0.128 0.445 2.397
O -2.230 -0.689 -1.914
N 4.040 -2.225 -1.176
H -2.022 -0.413 2.085
H -0.535 1.659 -1.187
C 2.747 -1.903 -0.758
O -3.174 -1.556 0.133
C 0.372 -0.054 -0.363
H 2.080 -2.614 -0.318
C -1.931 0.611 1.729
H -0.677 1.864 3.041
H 0.969 2.210 0.936
C -0.552 1.125 -0.239
H -0.625 2.963 0.856
H 5.486 -0.938 -2.064
H -2.541 -1.485 -2.345
O 0.137 -1.187 -0.048
H -2.632 1.481 -0.124
O 1.581 0.338 -0.871
C 4.516 -1.126 -1.641
C -1.961 0.671 0.180
H -3.470 -2.310 -0.379
C -0.587 1.233 2.159
B -2.465 -0.623 -0.565
C 2.552 -0.590 -1.018
C -0.101 2.010 0.935
H -2.769 1.169 2.143
O 3.665 -0.068 -1.583

Structure: O=C(Oc1cnco1)[C@@H]1CCC[C@@H]1B(O)O

21
C10H8O3
H 0.386 1.027 4.389
H -1.758 1.002 3.158
H 2.503 0.564 3.199
C -0.832 0.800 2.639
H 2.468 0.077 0.760
H -1.789 0.520 0.747
C -0.847 0.528 1.275
O 1.420 -0.240 -1.444
C -0.220 -1.786 -3.363
C 0.378 -0.019 -0.858
C 1.555 0.282 1.300
H 0.207 -1.935 -4.366
O -0.773 0.418 -3.985
C -0.933 -0.021 -1.628
C 0.346 0.268 0.600
C 1.567 0.553 2.659
H -1.600 -0.770 -1.197
C 0.374 0.814 3.330
H -1.408 0.957 -1.573
C -0.651 -0.358 -3.067
O -0.392 -2.681 -2.574

Structure: O=CC(=O)CC(=O)c1ccccc1

36
C14H12ClN5O2S2
H -0.579 0.602 4.282
H -2.652 -0.316 -0.108
S 0.593 3.791 0.241
C 2.066 2.943 0.040
C 0.999 2.269 -1.760
H 2.859 3.036 0.766
C 0.231 -2.343 -0.323
C 1.251 -0.669 -2.077
H 2.733 0.599 -2.960
Cl -1.518 3.365 -1.866
C -1.790 -1.159 1.666
H -0.051 1.476 -3.260
N -0.015 -1.075 -2.208
H -0.877 -1.737 3.513
C -2.221 -0.107 0.862
C 2.084 -1.100 -1.045
N -0.530 -1.916 -1.323
H -1.352 2.481 2.869
H -2.413 2.016 0.676
C -1.475 1.462 2.531
H 2.103 -2.348 0.732
C 1.556 -1.976 -0.120
H 1.523 -0.019 -4.092
N -1.960 -2.505 1.217
C 1.679 0.366 -3.087
O 0.218 -3.448 1.992
C -1.202 -0.909 2.902
C -2.074 1.203 1.303
H 3.093 -0.723 -0.968
C 0.035 3.077 -1.217
H -2.626 -2.598 0.460
O -1.088 -4.552 0.185
N 2.154 2.195 -1.025
N 0.908 1.596 -2.966
C -1.038 0.406 3.323
S -0.624 -3.382 0.845

Structure: O=S(=O)(Nc1ccccc1)c1ccc(CNc2ncsc2Cl)nn1